**Calculated tautomers (isolated molecules, 298.15 K, ±0.016 to 0.04 eV)**

tautomer A	tautomer B	ΔH (A to B) (eV)	ΔG (A to B) (eV)
C#CC=CCC(O)=CC(F)(F)F	C#CCC=CC(=O)CC(F)(F)F	-0.304	-0.322
C#CCC=CC(O)=CC(F)(F)F	C#CCC=CC(=O)CC(F)(F)F	-0.290	-0.298
C#CC=CCC(=O)CC(F)(F)F	C#CCC=CC(=O)CC(F)(F)F	0.054	0.043
C#CC=CC=C(O)CC(F)(F)F	C#CCC=CC(=O)CC(F)(F)F	-0.101	-0.113
C=C(O)NN(C(=O)O)N(C)C	CC(=O)NN(C(=O)O)N(C)C	-0.915	-0.976
CC(O)=NN(C(=O)O)N(C)C	CC(=O)NN(C(=O)O)N(C)C	-0.157	-0.214
C=C(O)NN1CCN(C=O)CC1	CC(=O)NN1CCN(C=O)CC1	-0.909	-0.949
CC(O)=NN1CCN(C=O)CC1	CC(=O)NN1CCN(C=O)CC1	-0.158	-0.191
CC(C)C1C(O)=NC1Oc1ccccc1	CC(C)C1C(=O)NC1Oc1ccccc1	-0.675	-0.686
CC(C)C1=C(O)NC1Oc1ccccc1	CC(C)C1C(=O)NC1Oc1ccccc1	-1.384	-1.378
CC(O)=C(O)C(F)(F)F	CC(=O)C(O)C(F)(F)F	-0.541	-0.533
C=C(O)C(O)C(F)(F)F	CC(=O)C(O)C(F)(F)F	-0.570	-0.576
CC(O)C(=O)C(F)(F)F	CC(=O)C(O)C(F)(F)F	-0.352	-0.344
OB(O)CC(O)=CCCl	O=C(CCCl)CB(O)O	-0.477	-0.476
OB(O)C=C(O)CCCl	O=C(CCCl)CB(O)O	-0.254	-0.267
CC#CC(C)=CC=C(O)O	CC#CC(C)=CCC(=O)O	-0.853	-0.841
C=C(O)c1ccc2cc(C(F)F)cnc2c1CCO	CC(=O)c1ccc2cc(C(F)F)cnc2c1CCO	-0.367	-0.367
[O-][N+](O)=CN=CCBr	O=[N+]([O-])CN=CCBr	-0.300	-0.333
NC1CC(=[N+]([O-])O)CCC1CO	NC1CC([N+](=O)[O-])CCC1CO	-0.535	-0.545
C=C(O)c1cccnc1S(C)(=O)=O	CC(=O)c1cccnc1S(C)(=O)=O	-0.402	-0.443
CC(C1=CCC=CN1)=c1ccc(OC(F)(F)F)c2c1=NCCCN2	CC(c1ccccn1)c1ccc(OC(F)(F)F)c2c1NCCCN2	-2.172	-2.096
CC(C1=CCC=CN1)c1ccc(OC(F)(F)F)c2c1=NCCCN=2	CC(c1ccccn1)c1ccc(OC(F)(F)F)c2c1NCCCN2	-2.301	-2.241
CC(=C1C=CC=CN1)c1ccc(OC(F)(F)F)c2c1NCCCN2	CC(c1ccccn1)c1ccc(OC(F)(F)F)c2c1NCCCN2	-0.773	-0.723